**Bonds broken and formed (computed, isolated molecules, 298.15 K, bond dissociation enthalpies in kJ/mol, from a machine-learned potential, ±2 kJ/mol)**

NC(=O)C1CCCCC1O + chloromethane, CCl → methanol, CO + NC(=O)C1CCCCC1Cl
Broken: O-C in NC(=O)C1CCCCC1O 413.7, C-Cl in chloromethane, CCl 349.7
Formed: O-C in methanol, CO 384.1, C-Cl in NC(=O)C1CCCCC1Cl 363.0
ΔH = 763.4 - 747.1 = 16.3 kJ/mol

NC(=O)C1CCCCC1S + ammonia, N → NC(=O)C1CCCCC1N + hydrogen sulfide, S
Broken: C-S in NC(=O)C1CCCCC1S 319.0, N-H in ammonia, N 448.6
Formed: C-N in NC(=O)C1CCCCC1N 371.0, S-H in hydrogen sulfide, S 380.5
ΔH = 767.6 - 751.5 = 16.1 kJ/mol